Calculated conformers (isolated molecules, atoms numbered as in the SMILES, hydrogens last, ±0.004 eV):

CCOC[C@@H]1[C@@H]2O[C@@H](OC)S[C@H](Br)[C@H]12:

conformer: shape | ΔE (eV)
1: C1-C2-O3-C4 178°; C2-O3-C4-C5 178°; O3-C4-C5-C6 -90°; O7-C8-O9-C10 -63° | 0.000
2: C1-C2-O3-C4 -78°; C2-O3-C4-C5 174°; O3-C4-C5-C6 -86°; O7-C8-O9-C10 -63° | 0.040
3: C1-C2-O3-C4 68°; C2-O3-C4-C5 166°; O3-C4-C5-C6 -91°; O7-C8-O9-C10 -63° | 0.051
4: C1-C2-O3-C4 178°; C2-O3-C4-C5 -84°; O3-C4-C5-C6 -93°; O7-C8-O9-C10 -63° | 0.071

CCOC[C@@H]1C[C@@H]2CCN[C@@H](CC)[C@@H]2C[C@H](B(O)OCO)[C@H]1N:

1: C1-C2-O3-C4 179°; C2-O3-C4-C5 -177°; O3-C4-C5-C6 92°; N10-C11-C12-C13 -54°; C15-C16-B17-O18 -165°; C6 on C7 equatorial; C12 on C11 axial; C15 on C14 axial; hydrogen bond O18-H···N23 1.82 Å; hydrogen bond O21-H···O18 2.12 Å | 0.000
2: C1-C2-O3-C4 -82°; C2-O3-C4-C5 169°; O3-C4-C5-C6 59°; N10-C11-C12-C13 -70°; C15-C16-B17-O18 73°; hydrogen bond O21-H···O18 2.22 Å | 0.144
3: C1-C2-O3-C4 178°; C2-O3-C4-C5 -180°; O3-C4-C5-C6 -178°; N10-C11-C12-C13 -57°; C15-C16-B17-O18 -59°; hydrogen bond N23-H···O3 2.09 Å | 0.180
4: C1-C2-O3-C4 -179°; C2-O3-C4-C5 179°; O3-C4-C5-C6 -67°; N10-C11-C12-C13 -57°; C15-C16-B17-O18 87°; hydrogen bond O21-H···O18 2.18 Å | 0.194
5: C1-C2-O3-C4 179°; C2-O3-C4-C5 -179°; O3-C4-C5-C6 -177°; N10-C11-C12-C13 70°; C15-C16-B17-O18 115°; hydrogen bond N23-H···O3 2.08 Å | 0.208

CCOC[C@@H]1C[C@@H]2CCN[C@@H](CC)[C@H]2C[C@H](B(O)OCO)[C@@H]1N:

1: C1-C2-O3-C4 70°; C2-O3-C4-C5 169°; O3-C4-C5-C6 -67°; N10-C11-C12-C13 -61°; C15-C16-B17-O18 -14°; C6 on C7 equatorial; C12 on C11 axial; C15 on C14 equatorial; hydrogen bond O21-H···O18 2.21 Å | 0.000
2: C1-C2-O3-C4 75°; C2-O3-C4-C5 71°; O3-C4-C5-C6 171°; N10-C11-C12-C13 -56°; C15-C16-B17-O18 8°; C6 on C7 equatorial; C12 on C11 axial; C15 on C14 equatorial; hydrogen bond O18-H···O21 2.04 Å | 0.025
3: C1-C2-O3-C4 110°; C2-O3-C4-C5 -69°; O3-C4-C5-C6 -61°; N10-C11-C12-C13 -57°; C15-C16-B17-O18 11°; C6 on C7 equatorial; C12 on C11 axial; C15 on C14 equatorial; hydrogen bond O18-H···O21 2.03 Å | 0.088
4: C1-C2-O3-C4 84°; C2-O3-C4-C5 -163°; O3-C4-C5-C6 -170°; N10-C11-C12-C13 -61°; C15-C16-B17-O18 64°; C6 on C7 equatorial; C12 on C11 axial; C15 on C14 equatorial | 0.111
5: C1-C2-O3-C4 72°; C2-O3-C4-C5 173°; O3-C4-C5-C6 -63°; N10-C11-C12-C13 -49°; C15-C16-B17-O18 16°; C6 on C7 equatorial; C12 on C11 axial; C15 on C14 equatorial | 0.212

CCOC[C@@H]1C[C@@H]2CCN[C@H](CC)[C@H]2C[C@@H](B(O)OCO)[C@@H]1N:

1: C1-C2-O3-C4 80°; C2-O3-C4-C5 74°; O3-C4-C5-C6 172°; N10-C11-C12-C13 -70°; C15-C16-B17-O18 68°; C6 on C7 equatorial; C12 on C11 equatorial; C15 on C14 equatorial | 0.000
2: C1-C2-O3-C4 -70°; C2-O3-C4-C5 -171°; O3-C4-C5-C6 -54°; N10-C11-C12-C13 55°; C15-C16-B17-O18 -111°; C6 on C7 equatorial; C12 on C11 equatorial; C15 on C14 equatorial; hydrogen bond O21-H···O18 2.20 Å | 0.034
3: C1-C2-O3-C4 178°; C2-O3-C4-C5 71°; O3-C4-C5-C6 169°; N10-C11-C12-C13 68°; C15-C16-B17-O18 -167°; hydrogen bond O18-H···N23 2.00 Å | 0.185
4: C1-C2-O3-C4 -180°; C2-O3-C4-C5 -177°; O3-C4-C5-C6 -52°; N10-C11-C12-C13 -69°; C15-C16-B17-O18 -129°; C6 on C7 equatorial; C12 on C11 equatorial; C15 on C14 equatorial | 0.292

CCOC[C@@H]1C[C@H]2CCN[C@@H](CC)[C@H]2C[C@@H](B(O)OCO)[C@H]1N:

1: C1-C2-O3-C4 180°; C2-O3-C4-C5 177°; O3-C4-C5-C6 -68°; N10-C11-C12-C13 -73°; C15-C16-B17-O18 106°; C6 on C7 equatorial; C12 on C11 equatorial; C15 on C14 axial; hydrogen bond O18-H···N23 1.83 Å | 0.000
2: C1-C2-O3-C4 73°; C2-O3-C4-C5 174°; O3-C4-C5-C6 -67°; N10-C11-C12-C13 -71°; C15-C16-B17-O18 158°; C6 on C7 equatorial; C12 on C11 equatorial; C15 on C14 axial; hydrogen bond O18-H···O21 2.04 Å | 0.235
3: C1-C2-O3-C4 -78°; C2-O3-C4-C5 177°; O3-C4-C5-C6 -70°; N10-C11-C12-C13 31°; C15-C16-B17-O18 -163°; C6 on C7 equatorial; C12 on C11 equatorial; C15 on C14 axial | 0.369
4: C1-C2-O3-C4 -74°; C2-O3-C4-C5 -172°; O3-C4-C5-C6 62°; N10-C11-C12-C13 16°; C15-C16-B17-O18 140°; C6 on C7 equatorial; C12 on C11 equatorial; C15 on C14 axial; hydrogen bond O18-H···N23 1.79 Å; hydrogen bond N23-H···O3 2.17 Å | 0.408

CCOC[C@@H]1CC[C@@H](NC(C)=O)C[C@@H](Oc2ccc(O)cn2)C1:

1: C1-C2-O3-C4 -179°; C2-O3-C4-C5 -177°; O3-C4-C5-C6 67°; C7-C8-N9-C10 -76°; C8-N9-C10-C11 177° | 0.000
2: C1-C2-O3-C4 -69°; C2-O3-C4-C5 -166°; O3-C4-C5-C6 -177°; C7-C8-N9-C10 -79°; C8-N9-C10-C11 179° | 0.048
3: C1-C2-O3-C4 72°; C2-O3-C4-C5 173°; O3-C4-C5-C6 60°; C7-C8-N9-C10 -79°; C8-N9-C10-C11 179° | 0.052
4: C1-C2-O3-C4 -79°; C2-O3-C4-C5 180°; O3-C4-C5-C6 58°; C7-C8-N9-C10 -78°; C8-N9-C10-C11 179° | 0.054
5: C1-C2-O3-C4 -81°; C2-O3-C4-C5 176°; O3-C4-C5-C6 63°; C7-C8-N9-C10 -73°; C8-N9-C10-C11 -180° | 0.079